Computed positions (bohr) and forces (hartree/bohr, ±0.00018), distorted molecules. Atoms in the order of the SMILES, hydrogens last

C[Si](C)(C)C(O)(O)CC(F)F

Energy above the relaxed shape: 0.0078 hartree

C1: at (-1.724, -4.231, -0.069); force (-0.0002, -0.0002, 0.0036)
Si2: at (0.822, -1.926, 0.707); force (0.0051, 0.0062, 0.0078)
C3: at (3.959, -3.077, -0.415); force (-0.0001, -0.0005, -0.0010)
C4: at (1.021, -1.120, 4.195); force (-0.0673, -0.0755, -0.0134)
C5: at (0.178, 1.171, -1.049); force (-0.0005, 0.0000, -0.0011)
O6: at (2.133, 2.977, -0.574); force (-0.0003, -0.0002, 0.0003)
O7: at (0.130, 0.523, -3.637); force (-0.0002, 0.0005, -0.0005)
C8: at (-2.256, 2.469, -0.203); force (0.0003, -0.0005, 0.0005)
C9: at (-2.574, 5.096, -1.245); force (0.0002, 0.0003, 0.0003)
F10: at (-2.676, 5.031, -3.836); force (-0.0001, -0.0001, -0.0005)
F11: at (-4.811, 6.075, -0.456); force (-0.0002, 0.0001, 0.0000)
H12: at (-1.853, -4.506, -2.105); force (0.0007, 0.0007, -0.0001)
H13: at (-3.560, -3.581, 0.608); force (-0.0001, -0.0002, -0.0002)
H14: at (-1.351, -6.061, 0.808); force (-0.0002, 0.0001, -0.0002)
H15: at (3.964, -3.300, -2.462); force (0.0002, -0.0002, -0.0001)
H16: at (4.401, -4.907, 0.429); force (0.0000, 0.0002, -0.0001)
H17: at (5.483, -1.786, 0.102); force (-0.0004, -0.0001, 0.0001)
H18: at (-0.935, -0.685, 4.886); force (0.0174, 0.0022, -0.0043)
H19: at (2.245, 0.278, 4.573); force (0.0440, 0.0507, 0.0159)
H20: at (1.512, -2.911, 5.218); force (0.0014, 0.0166, -0.0065)
H21: at (3.678, 2.266, -1.210); force (0.0002, -0.0001, -0.0001)
H22: at (-0.455, 1.965, -4.583); force (0.0001, -0.0002, 0.0000)
H23: at (-2.271, 2.637, 1.852); force (0.0000, 0.0000, -0.0004)
H24: at (-3.877, 1.336, -0.778); force (0.0000, 0.0002, 0.0000)
H25: at (-1.072, 6.393, -0.725); force (0.0000, -0.0001, 0.0000)

N#C/C=C/OP(=O)(O)O

Energy above the relaxed shape: 0.0194 hartree

N1: at (-0.515, -7.351, -3.699); force (-0.0001, 0.0004, 0.0002)
C2: at (-0.951, -5.687, -2.345); force (0.0001, -0.0007, -0.0004)
C3: at (-1.536, -3.667, -0.665); force (0.0001, 0.0004, 0.0003)
C4: at (-0.015, -1.665, -0.504); force (0.0000, -0.0001, -0.0005)
O5: at (-0.580, 0.224, 1.164); force (-0.0013, 0.0037, 0.0019)
P6: at (0.845, 2.870, 0.962); force (0.0091, 0.0039, 0.0296)
O7: at (3.453, 2.721, 0.120); force (-0.0014, 0.0004, -0.0035)
O8: at (0.515, 3.964, 3.794); force (-0.1386, 0.0296, -0.1438)
O9: at (-1.032, 4.407, -0.748); force (0.0001, -0.0007, 0.0087)
H10: at (-3.223, -3.802, 0.473); force (-0.0002, -0.0001, 0.0000)
H11: at (1.704, -1.435, -1.583); force (0.0002, 0.0001, 0.0000)
H12: at (1.697, 3.632, 4.818); force (0.1311, -0.0380, 0.1072)
H13: at (-0.200, 5.747, -1.648); force (0.0008, 0.0010, 0.0003)